# Bond dissociation enthalpies, computed (gas phase, 298.15 K, machine-learned potential, ±0.5 kcal/mol)

## CSc1cocc1C(C)=O

bond,radicals formed,bond dissociation enthalpy (kcal/mol)
C-S,[CH3] (methyl radical) + CC(=O)c1cocc1[S],65.9
C-C,CSc1cocc1[C]=O + [CH3] (methyl radical),84.6
C-S,C[S] + CC(=O)c1[c]coc1,92.5
C-H,[CH2]Sc1cocc1C(C)=O + [H] (hydrogen atom),95.6
C-H,[CH2]C(=O)c1cocc1SC + [H] (hydrogen atom),96.6
C-C,CSc1[c]coc1 + C[C]=O (acetyl radical),105.5
C-H,CSc1co[c]c1C(C)=O + [H] (hydrogen atom),118.3
C-H,CSc1[c]occ1C(C)=O + [H] (hydrogen atom),120.8

## CCSCC(=O)OC

bond,radicals formed,bond dissociation enthalpy (kcal/mol)
C-S,CC[S] + [CH2]C(=O)OC,69.0
C-S,[CH2]C (ethyl radical) + COC(=O)C[S],75.0
C-C,[CH3] (methyl radical) + [CH2]SCC(=O)OC,83.3
C-O,CCSCC([O])=O + [CH3] (methyl radical),84.4
C-C,[CH2]SCC + CO[C]=O,85.0
C-H,CCS[CH]C(=O)OC + [H] (hydrogen atom),86.0
C-H,C[CH]SCC(=O)OC + [H] (hydrogen atom),93.8
C-H,[CH2]OC(=O)CSCC + [H] (hydrogen atom),99.5
C-O,CCSC[C]=O + C[O] (methoxy radical),100.0
C-H,[CH2]CSCC(=O)OC + [H] (hydrogen atom),101.4

## CCc1cccc(Br)c1C(=O)OC

bond,radicals formed,bond dissociation enthalpy (kcal/mol)
C-C,[CH3] (methyl radical) + [CH2]c1cccc(Br)c1C(=O)OC,78.4
C-Br,CCc1ccc[c]c1C(=O)OC + [Br] (bromine atom),78.9
C-O,CCc1cccc(Br)c1C([O])=O + [CH3] (methyl radical),87.1
C-H,C[CH]c1cccc(Br)c1C(=O)OC + [H] (hydrogen atom),88.1
C-O,CCc1cccc(Br)c1[C]=O + C[O] (methoxy radical),97.6
C-H,[CH2]OC(=O)c1c(Br)cccc1CC + [H] (hydrogen atom),99.4
C-H,[CH2]Cc1cccc(Br)c1C(=O)OC + [H] (hydrogen atom),101.4
C-C,[CH2]C (ethyl radical) + COC(=O)c1[c]cccc1Br,102.9
C-C,CCc1[c]c(Br)ccc1 + CO[C]=O,103.2
C-H,CCc1c[c]cc(Br)c1C(=O)OC + [H] (hydrogen atom),112.8
C-H,CCc1[c]ccc(Br)c1C(=O)OC + [H] (hydrogen atom),113.2
C-H,CCc1cc[c]c(Br)c1C(=O)OC + [H] (hydrogen atom),114.0